Bond strengths, computed (gas phase, 298.15 K, ±0.02 eV):

NCc1ccc2ccc(F)cc2n1

bond: radicals formed, bond dissociation enthalpy (eV)
- C-F: NCc1ccc2cc[c]cc2n1 + fluorine atom ([F]), 5.484
- C-H: NCc1ccc2ccc(F)[c]c2n1 + hydrogen atom ([H]), 5.096
- C-H: NCc1ccc2c[c]c(F)cc2n1 + hydrogen atom ([H]), 5.007
- C-H: NCc1ccc2[c]cc(F)cc2n1 + hydrogen atom ([H]), 4.910
- C-H: NCc1[c]cc2ccc(F)cc2n1 + hydrogen atom ([H]), 4.902
- C-H: NCc1c[c]c2ccc(F)cc2n1 + hydrogen atom ([H]), 4.870
- N-H: [NH]Cc1ccc2ccc(F)cc2n1 + hydrogen atom ([H]), 4.333
- C-C: [CH2]N + Fc1ccc2cc[c]nc2c1, 3.979
- C-H: N[CH]c1ccc2ccc(F)cc2n1 + hydrogen atom ([H]), 3.245
- C-N: amino radical ([NH2]) + [CH2]c1ccc2ccc(F)cc2n1, 3.244

N#CCC(=O)c1cccc(O)c1

- C-H: N#CCC(=O)c1cc[c]c(O)c1 + hydrogen atom ([H]), 4.951
- C-H: N#CCC(=O)c1c[c]cc(O)c1 + hydrogen atom ([H]), 4.918
- C-H: N#CCC(=O)c1[c]ccc(O)c1 + hydrogen atom ([H]), 4.899
- C-H: N#CCC(=O)c1[c]c(O)ccc1 + hydrogen atom ([H]), 4.893
- C-O: N#CCC(=O)c1c[c]ccc1 + hydroxyl radical ([OH]), 4.863
- C-C: [C]#N + [CH2]C(=O)c1cccc(O)c1, 4.856
- C-C: N#CC[C]=O + Oc1c[c]ccc1, 4.347
- C-H: N#C[CH]C(=O)c1cccc(O)c1 + hydrogen atom ([H]), 3.920
- O-H: N#CCC(=O)c1cccc([O])c1 + hydrogen atom ([H]), 3.902
- C-C: [CH2]C#N + O=[C]c1cccc(O)c1, 3.241

N#Cc1ccc(Br)[nH]1

- C-C: [C]#N + Brc1cc[c][nH]1, 6.100
- C-H: N#Cc1c[c]c(Br)[nH]1 + hydrogen atom ([H]), 5.260
- C-H: N#Cc1[c]cc(Br)[nH]1 + hydrogen atom ([H]), 5.228
- N-H: N#CC1=CC=C(Br)[N]1 + hydrogen atom ([H]), 3.981
- C-Br: N#Cc1cc[c][nH]1 + bromine atom ([Br]), 3.745

COCCC(C(=O)O)c1ccc(C(F)(F)F)cc1

- C-F: COCCC(C(=O)O)c1ccc([C](F)F)cc1 + fluorine atom ([F]), 5.171
- C-H: COCCC(C(=O)O)c1c[c]c(C(F)(F)F)cc1 + hydrogen atom ([H]), 4.943
- C-H: COCCC(C(=O)O)c1[c]cc(C(F)(F)F)cc1 + hydrogen atom ([H]), 4.931
- C-C: COCCC(C(=O)O)c1cc[c]cc1 + F[C](F)F, 4.804
- O-H: COCCC(C([O])=O)c1ccc(C(F)(F)F)cc1 + hydrogen atom ([H]), 4.772
- C-O: COCCC([C]=O)c1ccc(C(F)(F)F)cc1 + hydroxyl radical ([OH]), 4.754
- C-H: COC[CH]C(C(=O)O)c1ccc(C(F)(F)F)cc1 + hydrogen atom ([H]), 4.372
- C-C: COCC[CH]C(=O)O + FC(F)(F)c1cc[c]cc1, 4.198
- C-H: [CH2]OCCC(C(=O)O)c1ccc(C(F)(F)F)cc1 + hydrogen atom ([H]), 4.187
- C-H: CO[CH]CC(C(=O)O)c1ccc(C(F)(F)F)cc1 + hydrogen atom ([H]), 4.143
- C-C: [CH2]OC + [CH2]C(C(=O)O)c1ccc(C(F)(F)F)cc1, 3.866
- C-O: methoxy radical (C[O]) + [CH2]CC(C(=O)O)c1ccc(C(F)(F)F)cc1, 3.791
- C-H: COCC[C](C(=O)O)c1ccc(C(F)(F)F)cc1 + hydrogen atom ([H]), 3.783
- C-O: methyl radical ([CH3]) + [O]CCC(C(=O)O)c1ccc(C(F)(F)F)cc1, 3.672
- C-C: COCC[CH]c1ccc(C(F)(F)F)cc1 + O=[C]O, 3.502
- C-C: [CH2]COC + O=C(O)[CH]c1ccc(C(F)(F)F)cc1, 3.303

C#CC1CC(C2CC2)C(=O)O1

- C-H: [C]#CC1CC(C2CC2)C(=O)O1 + hydrogen atom ([H]), 5.789
- C-C: [C]#C + O=C1O[CH]CC1C1CC1, 5.221
- C-H: C#CC1CC(C2[CH]C2)C(=O)O1 + hydrogen atom ([H]), 4.726
- C-H: C#CC1CC([C]2CC2)C(=O)O1 + hydrogen atom ([H]), 4.587
- C-H: C#CC1[CH]C(C2CC2)C(=O)O1 + hydrogen atom ([H]), 4.374
- C-C: C#CC1C[CH]C(=O)O1 + [CH]1CC1, 4.086
- C-H: C#CC1C[C](C2CC2)C(=O)O1 + hydrogen atom ([H]), 3.833
- C-H: C#C[C]1CC(C2CC2)C(=O)O1 + hydrogen atom ([H]), 3.739

C#CCC(C)OC(=O)Cc1cccs1

- C-H: [C]#CCC(C)OC(=O)Cc1cccs1 + hydrogen atom ([H]), 5.787
- C-C: [C]#C + [CH2]C(C)OC(=O)Cc1cccs1, 5.472
- C-H: C#CCC(C)OC(=O)Cc1cc[c]s1 + hydrogen atom ([H]), 5.101
- C-H: C#CCC(C)OC(=O)Cc1[c]ccs1 + hydrogen atom ([H]), 5.020
- C-H: C#CCC(C)OC(=O)Cc1c[c]cs1 + hydrogen atom ([H]), 5.001
- C-H: C#CCC([CH2])OC(=O)Cc1cccs1 + hydrogen atom ([H]), 4.477
- C-C: C#CCC(C)OC([CH2])=O + [c]1cccs1, 4.472
- C-O: C#CCC(C)[O] + O=[C]Cc1cccs1, 4.382
- C-H: C#CC[C](C)OC(=O)Cc1cccs1 + hydrogen atom ([H]), 4.317
- C-C: C#CC[CH]OC(=O)Cc1cccs1 + methyl radical ([CH3]), 3.990
- C-O: C#CC[CH]C + [O]C(=O)Cc1cccs1, 3.974
- C-H: C#C[CH]C(C)OC(=O)Cc1cccs1 + hydrogen atom ([H]), 3.903
- C-H: C#CCC(C)OC(=O)[CH]c1cccs1 + hydrogen atom ([H]), 3.494
- C-C: C#C[CH2] + C[CH]OC(=O)Cc1cccs1, 3.417
- C-C: C#CCC(C)O[C]=O + [CH2]c1cccs1, 3.361

CC(=O)NC1CCN(C(=O)O)C(=O)C1

- O-H: CC(=O)NC1CCN(C([O])=O)C(=O)C1 + hydrogen atom ([H]), 4.902
- C-O: CC(=O)NC1CCN([C]=O)C(=O)C1 + hydroxyl radical ([OH]), 4.897
- N-H: CC(=O)[N]C1CCN(C(=O)O)C(=O)C1 + hydrogen atom ([H]), 4.666
- C-N: CC(=O)NC1CC[N]C(=O)C1 + O=[C]O, 4.476
- C-H: CC(=O)NC1[CH]CN(C(=O)O)C(=O)C1 + hydrogen atom ([H]), 4.305
- C-H: [CH2]C(=O)NC1CCN(C(=O)O)C(=O)C1 + hydrogen atom ([H]), 4.294
- C-N: acetyl radical (C[C]=O) + [NH]C1CCN(C(=O)O)C(=O)C1, 4.193
- C-H: CC(=O)NC1C[CH]N(C(=O)O)C(=O)C1 + hydrogen atom ([H]), 4.107
- C-N: CC([NH])=O + O=C(O)N1CC[CH]CC1=O, 4.076
- C-H: CC(=O)N[C]1CCN(C(=O)O)C(=O)C1 + hydrogen atom ([H]), 4.070
- C-H: CC(=O)NC1[CH]C(=O)N(C(=O)O)CC1 + hydrogen atom ([H]), 4.065
- C-C: methyl radical ([CH3]) + O=[C]NC1CCN(C(=O)O)C(=O)C1, 3.883

C#Cc1ccc(CN)cc1

- C-C: [C]#C + NCc1cc[c]cc1, 6.073
- C-H: [C]#Cc1ccc(CN)cc1 + hydrogen atom ([H]), 5.636
- C-H: C#Cc1[c]cc(CN)cc1 + hydrogen atom ([H]), 4.927
- C-H: C#Cc1c[c]c(CN)cc1 + hydrogen atom ([H]), 4.887
- N-H: C#Cc1ccc(C[NH])cc1 + hydrogen atom ([H]), 4.338
- C-C: C#Cc1cc[c]cc1 + [CH2]N, 4.145
- C-H: C#Cc1ccc([CH]N)cc1 + hydrogen atom ([H]), 3.417
- C-N: C#Cc1ccc([CH2])cc1 + amino radical ([NH2]), 3.126